Reaction energies, computed (isolated molecules, 298.15 K, machine-learned potential, ±3 kJ/mol)

reaction: type; heat of reaction (kJ/mol)
Nc1ccccc1O + O[N+](=O)[O-] = Nc1c(O)cccc1[N+](=O)[O-] + O: nitration of the aromatic ring with nitric acid; -135.7
Nc1ccccc1O + ClCl = Nc1cc(Cl)ccc1O + Cl: chlorination of the aromatic ring; -122.4
Nc1ccccc1S + ClCl = Nc1c(S)cccc1Cl + Cl: chlorination of the aromatic ring; -126.8
Nc1ccccc1S + O[N+](=O)[O-] = Nc1cccc([N+](=O)[O-])c1S + O: nitration of the aromatic ring with nitric acid; -110.6
O=C(O)c1ccccc1Br + ClCl = O=C(O)c1ccc(Cl)cc1Br + Cl: chlorination of the aromatic ring; -120.0
O=C(O)c1ccccc1Br + O[N+](=O)[O-] = O=C(O)c1cc([N+](=O)[O-])ccc1Br + O: nitration of the aromatic ring with nitric acid; -119.2